Electron affinities of radicals (calculated, isolated molecules, 298.15 K, machine-learned potential, ±0.5 kcal/mol)

{"radical": "CC1CCOC[N]1", "anion": "CC1CCOC[N-]1", "electron_affinity_kcal_per_mol": 30.1}
{"radical": "CC1C[N]C(C#N)O1", "anion": "CC1C[N-]C(C#N)O1", "electron_affinity_kcal_per_mol": 44.7}
{"radical": "CC1CN[C](C#N)O1", "anion": "CC1CN[C-](C#N)O1", "electron_affinity_kcal_per_mol": 24.7}